Calculated enthalpies of homolysis (gas phase, 298.15 K, ±0.5 kcal/mol)

CS(=O)Cc1ccc([N+](=O)[O-])cc1:

bond: radicals formed | enthalpy of homolysis (kcal/mol)
C-S: C[S]=O + [CH2]c1ccc([N+](=O)[O-])cc1 | 42.0
C-S: [CH3] + O=[S]Cc1ccc([N+](=O)[O-])cc1 | 55.7
C-N: CS(=O)Cc1cc[c]cc1 + O=[N+][O-] | 73.5
C-H: CS(=O)[CH]c1ccc([N+](=O)[O-])cc1 + [H] | 90.6
C-H: [CH2]S(=O)Cc1ccc([N+](=O)[O-])cc1 + [H] | 101.7
C-C: [CH2]S(C)=O + O=[N+]([O-])c1cc[c]cc1 | 104.4
C-H: CS(=O)Cc1[c]cc([N+](=O)[O-])cc1 + [H] | 113.2
C-H: CS(=O)Cc1c[c]c([N+](=O)[O-])cc1 + [H] | 115.6

CS(=O)Cc1ccncc1:

C-S: C[S]=O + [CH2]c1ccncc1 | 43.4
C-S: [CH3] + O=[S]Cc1ccncc1 | 55.5
C-H: CS(=O)[CH]c1ccncc1 + [H] | 91.8
C-H: [CH2]S(=O)Cc1ccncc1 + [H] | 101.9
C-C: [CH2]S(C)=O + [c]1ccncc1 | 103.1
C-H: CS(=O)Cc1c[c]ncc1 + [H] | 107.2
C-H: CS(=O)Cc1[c]cncc1 + [H] | 112.9

CS(C)=O:

C-S: [CH3] + C[S]=O | 54.2
C-H: [CH2]S(C)=O + [H] | 101.5

Cc1ccc(CS(C)=O)cc1:

C-S: [CH2]c1ccc(C)cc1 + C[S]=O | 43.2
C-S: Cc1ccc(C[S]=O)cc1 + [CH3] | 55.1
C-H: [CH2]c1ccc(CS(C)=O)cc1 + [H] | 89.3
C-H: Cc1ccc([CH]S(C)=O)cc1 + [H] | 90.6
C-H: [CH2]S(=O)Cc1ccc(C)cc1 + [H] | 101.3
C-C: [CH3] + CS(=O)Cc1cc[c]cc1 | 103.5
C-C: Cc1cc[c]cc1 + [CH2]S(C)=O | 104.4
C-H: Cc1c[c]c(CS(C)=O)cc1 + [H] | 112.3
C-H: Cc1[c]cc(CS(C)=O)cc1 + [H] | 112.6